Bond strengths (calculated, isolated molecules, 298.15 K, machine-learned potential, ±0.4 kcal/mol)

[O-][N+]#CB(O)O

| bond | radicals formed | bond dissociation enthalpy (kcal/mol) |
| --- | --- | --- |
| O-H | [O]B(O)C#[N+][O-] + [H] | 117.3 |
| C-B | [C]#[N+][O-] + O[B]O | 120.0 |
| B-O | [O-][N+]#C[B]O + [OH] | 146.6 |

[O-][N+]#CC(F)(F)F

| bond | radicals formed | bond dissociation enthalpy (kcal/mol) |
| --- | --- | --- |
| C-C | [C]#[N+][O-] + F[C](F)F | 91.8 |
| C-F | [O-][N+]#C[C](F)F + [F] | 115.8 |

[O-][N+]#CC(F)F

| bond | radicals formed | bond dissociation enthalpy (kcal/mol) |
| --- | --- | --- |
| C-C | [C]#[N+][O-] + F[CH]F | 91.0 |
| C-H | [O-][N+]#C[C](F)F + [H] | 94.1 |
| C-F | [O-][N+]#C[CH]F + [F] | 103.9 |